Conformers, computed (isolated molecules, atoms numbered as in the SMILES, hydrogens last, from a machine-learned potential, ±0.1 kcal/mol)

CC(C)[C@H]1CC[C@@H](S)C1

conformer: shape, energy above the lowest (kcal/mol)
1: C1-C2-C4-C5 -178°; C6-C7-S8-H23 -178°, 0.00
2: C1-C2-C4-C5 -175°; C6-C7-S8-H23 -62°, 0.03
3: C1-C2-C4-C5 -58°; C6-C7-S8-H23 -65°, 0.86
4: C1-C2-C4-C5 -65°; C6-C7-S8-H23 60°, 1.08
5: C1-C2-C4-C5 66°; C6-C7-S8-H23 -64°, 1.20

O/N=C/CCc1ccccc1

1: H12-O1-N2-C3 179°; N2-C3-C4-C5 -114°; C3-C4-C5-C6 -62°; C4-C5-C6-C7 -81°, 0.00
2: H12-O1-N2-C3 180°; N2-C3-C4-C5 0°; C3-C4-C5-C6 180°; C4-C5-C6-C7 89°, 0.06
3: H12-O1-N2-C3 180°; N2-C3-C4-C5 -114°; C3-C4-C5-C6 -177°; C4-C5-C6-C7 -84°, 0.10
4: H12-O1-N2-C3 179°; N2-C3-C4-C5 120°; C3-C4-C5-C6 -65°; C4-C5-C6-C7 -83°, 0.39

O/N=C\CCc1ccccc1

1: H12-O1-N2-C3 -178°; N2-C3-C4-C5 -80°; C3-C4-C5-C6 -61°; C4-C5-C6-C7 -83°, 0.00
2: H12-O1-N2-C3 178°; N2-C3-C4-C5 81°; C3-C4-C5-C6 -179°; C4-C5-C6-C7 -91°, 0.13
3: H12-O1-N2-C3 180°; N2-C3-C4-C5 -173°; C3-C4-C5-C6 -63°; C4-C5-C6-C7 -70°, 0.42
4: H12-O1-N2-C3 178°; N2-C3-C4-C5 -125°; C3-C4-C5-C6 65°; C4-C5-C6-C7 -101°, 0.92
5: H12-O1-N2-C3 179°; N2-C3-C4-C5 -133°; C3-C4-C5-C6 60°; C4-C5-C6-C7 -141°, 1.08

C=CC1OCCCO1

1: C1-C2-C3-O4 -9°; C2 on C3 equatorial, 0.00
2: C1-C2-C3-O4 -120°; C2 on C3 equatorial, 0.13
3: C1-C2-C3-O4 136°, 4.60
4: C1-C2-C3-O4 0°, 4.69
5: C1-C2-C3-O4 -123°, 5.32

c1cnc2c3c(ccc2n1)CCCC3

1: differs in other angles, 0.00
2: differs in other angles, 3.16

NCc1ccc2nc(Br)[nH]c2c1

1: H13-N1-C2-C3 174°; N1-C2-C3-C4 150°, 0.00
2: H13-N1-C2-C3 58°; N1-C2-C3-C4 -87°, 0.47
3: H13-N1-C2-C3 -65°; N1-C2-C3-C4 -49°, 0.52